**Bond strengths, computed (gas phase, 298.15 K, ±0.5 kcal/mol)**

N#CC(=O)CCC=O:

bond: radicals formed | bond dissociation enthalpy (kcal/mol)
C-C: [C]#N + O=[C]CCC=O | 106.2
C-C: N#C[C]=O + [CH2]CC=O | 88.3
C-C: [CH2]C(=O)C#N + [CH2]C=O | 77.4
C-C: [CH2]CC(=O)C#N + [CH]=O | 84.3
C-H: N#CC(=O)[CH]CC=O + [H] | 92.2
C-H: N#CC(=O)C[CH]C=O + [H] | 93.1
C-H: N#CC(=O)CC[C]=O + [H] | 90.7

CC(=O)NC(N)C(=O)NCCl:

C-C: [CH3] + NC(N[C]=O)C(=O)NCCl | 89.7
C-N: C[C]=O + [NH]C(N)C(=O)NCCl | 98.6
C-N: CC([NH])=O + N[CH]C(=O)NCCl | 85.4
C-N: CC(=O)N[CH]C(=O)NCCl + [NH2] | 79.8
C-C: CC(=O)N[CH]N + O=[C]NCCl | 87.8
C-N: CC(=O)NC(N)[C]=O + [NH]CCl | 103.4
C-N: CC(=O)NC(N)C([NH])=O + [CH2]Cl | 99.2
C-Cl: [CH2]NC(=O)C(N)NC(C)=O + [Cl] | 77.7
C-H: [CH2]C(=O)NC(N)C(=O)NCCl + [H] | 98.3
N-H: CC(=O)[N]C(N)C(=O)NCCl + [H] | 109.9
C-H: CC(=O)N[C](N)C(=O)NCCl + [H] | 82.6
N-H: CC(=O)NC([NH])C(=O)NCCl + [H] | 103.8
N-H: CC(=O)NC(N)C(=O)[N]CCl + [H] | 113.7
C-H: CC(=O)NC(N)C(=O)N[CH]Cl + [H] | 95.0